Proton affinities (computed, gas phase, 298.15 K, ±1.8 kJ/mol):

C=CCC(=O)CO:

ion formed	atom	proton affinity (kJ/mol)
C=CCC(=[OH+])CO	O	833

NC(=O)COCF:

ion formed	atom	proton affinity (kJ/mol)
NC(=[OH+])COCF	O	867

N#Cc1cc2ccc([N+](=O)[O-])cc2o1:

ion formed	atom	proton affinity (kJ/mol)
[NH+]#Cc1cc2ccc([N+](=O)[O-])cc2o1	N	767